Reaction energies, computed (isolated molecules, 298.15 K, ±0.6 kcal/mol):

reaction: reaction enthalpy (kcal/mol)
- CC(C)C1CC(=O)CC(Cl)C1 = CC(C)C1CC=CC(=O)C1 + Cl: 11.9
- CC1(Cl)CC=CC(=O)C1 + Cl = CC1CC=CC(=O)C1 + ClCl: 31.8
- CN(C)C1CC(=O)CC(Br)C1 = CN(C)C1CC=CC(=O)C1 + Br: 13.3
- COC(=O)C1CC(=O)CC(Cl)C1 = COC(=O)C1CC=CC(=O)C1 + Cl: 11.7
- COC1CC=CC(=NO)C1 + O = COC1CC=CC(=O)C1 + NO: 12.1
- COCC1CCC(Br)C(=O)C1 = COCC1CC=CC(=O)C1 + Br: 12.3
- CP(C)C1CC(=O)CC(Br)C1 = CP(C)C1CC=CC(=O)C1 + Br: 14.2
- CS(=O)(=O)C1CC=CC(O)(O)C1 = CS(=O)(=O)C1CC=CC(=O)C1 + O: 3.0